# Enthalpies of isomers (computed, isolated molecules, 298.15 K, machine-learned potential, ±0.9 kJ/mol)

## C8H12O3

{"isomer": "COC(=O)/C=C\\[C@@H](O)C1CC1", "relative_enthalpy_kj_per_mol": 4.1}
{"isomer": "COC(=O)/C=C/[C@@H](O)C1CC1", "relative_enthalpy_kj_per_mol": 0.0}

## C7H8O3

{"isomer": "CO[C@@H]1O[C@@H]1c1ccco1", "relative_enthalpy_kj_per_mol": 5.1}
{"isomer": "CO[C@@H]1O[C@H]1c1ccco1", "relative_enthalpy_kj_per_mol": 0.0}